# Computed bonds broken and formed (isolated molecules, 298.15 K, bond dissociation enthalpies in kcal/mol, ±0.5 kcal/mol)

C=CCSCC(F)(F)F + hydrogen peroxide, OO → water, O + C=C(O)CSCC(F)(F)F
Broken: H-C in C=CCSCC(F)(F)F 109.5, O-O in hydrogen peroxide, OO 50.1
Formed: H-O in water, O 118.6, C-O in C=C(O)CSCC(F)(F)F 110.9
ΔH = 159.6 - 229.5 = -69.9 kcal/mol

FCCN=CCCl + hydrogen peroxide, OO → ON=CCCl + OCCF
Broken: N-C in FCCN=CCCl 77.8, O-O in hydrogen peroxide, OO 50.1
Formed: N-O in ON=CCCl 62.9, C-O in OCCF 95.5
ΔH = 127.9 - 158.4 = -30.5 kcal/mol

O=C(O)CC(O)CCl + water, O → O=C(O)CC(O)C(O)Cl + hydrogen, [H][H]
Broken: C-H in O=C(O)CC(O)CCl 98.1, O-H in water, O 118.6
Formed: C-O in O=C(O)CC(O)C(O)Cl 97.1, H-H in hydrogen, [H][H] 104.1
ΔH = 216.7 - 201.2 = 15.5 kcal/mol

CCC(C)CCl + ammonia, N → NCl + CCC(C)C
Broken: Cl-C in CCC(C)CCl 85.7, N-H in ammonia, N 107.2
Formed: Cl-N in NCl 61.3, C-H in CCC(C)C 101.7
ΔH = 192.9 - 163.0 = 29.9 kcal/mol